## Reaction thermochemistry (computed, isolated molecules, 298.15 K, ±3 kJ/mol)

| reaction | type | ΔH (kJ/mol) |
| --- | --- | --- |
| CC(C)c1ccc2nc(Br)[nH]c2c1 + O[N+](=O)[O-] -> CC(C)c1cc([N+](=O)[O-])c2nc(Br)[nH]c2c1 + O | nitration of the aromatic ring with nitric acid | -107.2 |
| CC(C)c1ccc2nc(Br)[nH]c2c1 + ClCl -> CC(C)(Cl)c1ccc2nc(Br)[nH]c2c1 + Cl | chlorination of a saturated carbon | -129.6 |
| CC(C)c1ccc2nc(Br)[nH]c2c1 + Cl -> CC(C)c1ccc2nc(Cl)[nH]c2c1 + Br | exchange of bromine for chlorine | 2.8 |
| CC(C)c1ccc2nc(Br)[nH]c2c1 + ClCl -> CC(CCl)c1ccc2nc(Br)[nH]c2c1 + Cl | chlorination of a saturated carbon | -120.4 |
| CC(=O)Nc1ncccc1S + ClCl -> CC(=O)Nc1nccc(Cl)c1S + Cl | chlorination of the aromatic ring | -114.4 |
| CC(=O)Nc1ncccc1S + O[N+](=O)[O-] -> CC(=O)Nc1nc([N+](=O)[O-])ccc1S + O | nitration of the aromatic ring with nitric acid | -118.6 |
| CC(=O)Nc1ncccc1S + ClCl -> CC(=O)Nc1ncc(Cl)cc1S + Cl | chlorination of the aromatic ring | -117.0 |
| CC(=O)Nc1ncccc1S + O -> CC(=O)O + Nc1ncccc1S | hydrolysis of the C(=O)-N bond | -11.3 |
| CC(C)c1cccc(S(=O)(=O)NCN)c1 + ClCl -> CC(C)c1cccc(S(=O)(=O)NC(N)Cl)c1 + Cl | chlorination of a saturated carbon | -137.8 |
| CC(C)c1cccc(S(=O)(=O)NCN)c1 + O[N+](=O)[O-] -> CC(C)c1cc(S(=O)(=O)NCN)ccc1[N+](=O)[O-] + O | nitration of the aromatic ring with nitric acid | -108.2 |
| CC(C)c1cccc(S(=O)(=O)NCN)c1 + ClCl -> CC(C)(Cl)c1cccc(S(=O)(=O)NCN)c1 + Cl | chlorination of a saturated carbon | -128.7 |
| CC(C)c1cccc(S(=O)(=O)NCN)c1 + C -> CCC + Cc1cccc(S(=O)(=O)NCN)c1 | exchange of groups with methane | 11.8 |
| C=CC(=O)CF + O -> O=C(CF)CCO | addition of water to the C=C bond | -45.2 |
| C=CC(=O)CF + Cl -> O=C(CF)CCCl | addition of hydrogen chloride to the C=C bond | -60.6 |
| C=CC(=O)CF + O -> CC(O)C(=O)CF | addition of water to the C=C bond | -52.3 |
| C=CC(=O)CF + C -> C=CC(C)=O + CF | exchange of groups with methane | 6.5 |